One bond to hydrogen stretched or pressed, calculated positions (Å) and forces (meV/Å, ±9). Atoms in the order of the SMILES, hydrogens last

molecule,bond,relaxed length (Å),length (Å),"force on H, away from its neighbour (meV/Å)",energy above the relaxed shape (meV)
C=C(CO/C=C\CF)C1CCC1,C6–H18,1.079,1.404,-4816,1051
CN(C)COCOCCN,C8–H21,1.095,1.423,-4260,954

C=C(CO/C=C\CF)C1CCC1:

27
positions, forces
C -0.972 -0.931 2.258 0 -2 5
C -0.752 -0.731 0.958 28 -5 -1
C -1.886 -0.408 0.028 -6 -12 14
O -1.606 0.740 -0.777 39 3 -107
C -1.493 1.891 -0.067 -118 253 356
C -0.823 2.948 -0.528 78 3505 2233
C -0.080 2.945 -1.814 108 373 157
F 1.279 3.173 -1.574 -31 -31 -36
C 0.595 -0.814 0.319 -10 -21 22
C 1.784 -1.466 1.054 -23 4 -15
C 2.251 -2.019 -0.310 13 -46 -1
C 0.811 -1.831 -0.832 6 -10 21
H -1.965 -0.841 2.678 -6 1 -1
H -0.169 -1.193 2.933 -1 0 -3
H -2.814 -0.256 0.584 -3 4 4
H -2.035 -1.213 -0.691 3 16 4
H -2.005 1.908 0.890 9 -6 -35
H -0.816 4.119 0.246 -44 -4027 -2641
H -0.170 1.985 -2.316 -44 -52 46
H -0.414 3.740 -2.480 -5 -19 1
H 0.886 0.177 -0.038 3 15 -6
H 1.443 -2.273 1.704 5 8 -8
H 2.458 -0.817 1.607 9 5 11
H 2.673 -3.021 -0.333 -12 27 0
H 2.938 -1.330 -0.799 1 8 -5
H 0.214 -2.730 -0.667 3 5 0
H 0.669 -1.484 -1.852 0 5 -18

CN(C)COCOCCN:

26
positions, forces
C -1.068 -1.949 0.939 -32 11 23
N -0.653 -2.143 -0.438 -1 -21 -4
C 0.462 -3.069 -0.537 4 -5 -29
C -0.440 -0.930 -1.137 -14 10 -23
O 0.669 -0.195 -0.589 0 22 6
C 0.981 0.947 -1.338 70 -141 -36
O -0.011 1.929 -1.304 247 427 392
C 0.060 2.853 -0.223 3109 894 -1
C -0.402 2.317 1.120 489 113 51
N 0.633 1.529 1.782 -61 -28 63
H -1.888 -1.231 0.974 16 -14 -2
H -0.258 -1.583 1.582 1 7 -8
H -1.423 -2.895 1.345 8 3 -6
H 0.727 -3.204 -1.585 -6 -1 17
H 0.162 -4.034 -0.132 -5 3 -1
H 1.349 -2.723 0.004 12 4 11
H -1.337 -0.312 -1.078 7 -5 3
H -0.216 -1.147 -2.186 0 -1 5
H 1.921 1.326 -0.933 -46 47 -6
H 1.093 0.675 -2.391 -24 -3 1
H 1.392 3.338 -0.096 -4000 -1430 -325
H -0.587 3.674 -0.525 233 110 -24
H -1.347 1.781 0.969 6 7 -90
H -0.614 3.182 1.749 3 1 -23
H 0.730 0.635 1.317 0 -5 -12
H 0.369 1.343 2.740 -14 -4 17